Bond lengths and angles (computed, gas phase, atoms numbered as in the SMILES, hydrogens last)

**O=C[C@H]1C[C@H](F)c2conc21**

| bond | length (Å) |
| --- | --- |
| O1=C2 | 1.204 |
| C2-C3 | 1.513 |
| C3-C4 | 1.546 |
| C4-C5 | 1.538 |
| C5-F6 | 1.396 |
| C5-C7 | 1.489 |
| C7:C8 | 1.352 |
| C8:O9 | 1.346 |
| O9:N10 | 1.408 |
| N10:C11 | 1.301 |
| C11-C3 | 1.501 |
| C11:C7 | 1.411 |

| angle | value (degrees) |
| --- | --- |
| O1-C2-C3 | 123.8 |
| C2-C3-C4 | 114.4 |
| C2-C3-C11 | 112.1 |
| C4-C3-C11 | 101.8 |
| C3-C4-C5 | 107.8 |
| C4-C5-F6 | 109.6 |
| C4-C5-C7 | 102.6 |
| F6-C5-C7 | 109.6 |
| C5-C7-C8 | 145.9 |
| C5-C7-C11 | 110.7 |
| C8-C7-C11 | 103.4 |
| C7-C8-O9 | 109.5 |
| C8-O9-N10 | 109.7 |
| O9-N10-C11 | 103.7 |

**O=C[C@H]1C[C@@H](F)c2conc21**

| bond | length (Å) |
| --- | --- |
| O1=C2 | 1.203 |
| C2-C3 | 1.521 |
| C3-C4 | 1.547 |
| C4-C5 | 1.543 |
| C5-F6 | 1.393 |
| C5-C7 | 1.489 |
| C7:C8 | 1.352 |
| C8:O9 | 1.346 |
| O9:N10 | 1.407 |
| N10:C11 | 1.302 |
| C11-C3 | 1.497 |
| C11:C7 | 1.411 |

| angle | value (degrees) |
| --- | --- |
| O1-C2-C3 | 123.7 |
| C2-C3-C4 | 114.0 |
| C2-C3-C11 | 111.1 |
| C4-C3-C11 | 102.0 |
| C3-C4-C5 | 107.8 |
| C4-C5-F6 | 110.0 |
| C4-C5-C7 | 102.8 |
| F6-C5-C7 | 109.8 |
| C5-C7-C8 | 145.6 |
| C5-C7-C11 | 110.9 |
| C8-C7-C11 | 103.4 |
| C7-C8-O9 | 109.5 |
| C8-O9-N10 | 109.7 |
| O9-N10-C11 | 103.7 |

**CN(C)c1nc(S)co1**

| bond | length (Å) |
| --- | --- |
| C1-N2 | 1.452 |
| N2-C3 | 1.451 |
| N2-C4 | 1.359 |
| C4:N5 | 1.300 |
| N5:C6 | 1.395 |
| C6-S7 | 1.747 |
| C6:C8 | 1.347 |
| C8:O9 | 1.381 |
| O9:C4 | 1.353 |

| angle | value (degrees) |
| --- | --- |
| C1-N2-C3 | 115.5 |
| C1-N2-C4 | 118.1 |
| C3-N2-C4 | 115.3 |
| N2-C4-N5 | 127.4 |
| N2-C4-O9 | 117.3 |
| N5-C4-O9 | 115.2 |
| C4-N5-C6 | 103.4 |
| N5-C6-S7 | 123.4 |
| N5-C6-C8 | 109.8 |
| S7-C6-C8 | 126.6 |
| C6-C8-O9 | 107.7 |
| C8-O9-C4 | 103.9 |